**Computed conformers (isolated molecules, atoms numbered as in the SMILES, hydrogens last, ±0.1 kcal/mol)**

CC(=O)N[C@H]1C=C[C@@H](Cl)C=C1:

conformer: shape | relative energy (kcal/mol)
- 1: C1-C2-N4-C5 -172°; C2-N4-C5-C6 87° | 0.00
- 2: C1-C2-N4-C5 14°; C2-N4-C5-C6 90° | 3.57
- 3: C1-C2-N4-C5 2°; C2-N4-C5-C6 -66° | 4.34
- 4: C1-C2-N4-C5 178°; C2-N4-C5-C6 -63° | 4.70

CC(=O)N[C@H]1C=C[C@H](Cl)C=C1:

- 1: C1-C2-N4-C5 -173°; C2-N4-C5-C6 87° | 0.00
- 2: C1-C2-N4-C5 -177°; C2-N4-C5-C6 -64° | 2.93
- 3: C1-C2-N4-C5 15°; C2-N4-C5-C6 89° | 3.08
- 4: C1-C2-N4-C5 0°; C2-N4-C5-C6 -64° | 4.35

CC(=O)N[C@H]1C=C[C@@H](N)C=C1:

- 1: C1-C2-N4-C5 174°; C2-N4-C5-C6 145°; C7-C8-N9-H20 -61° | 0.00
- 2: C1-C2-N4-C5 -175°; C2-N4-C5-C6 -64°; C7-C8-N9-H20 -60°; hydrogen bond N9-H···O3 2.24 Å | 1.43
- 3: C1-C2-N4-C5 -172°; C2-N4-C5-C6 89°; C7-C8-N9-H20 -177° | 1.67
- 4: C1-C2-N4-C5 -14°; C2-N4-C5-C6 148°; C7-C8-N9-H20 -174° | 2.80
- 5: C1-C2-N4-C5 1°; C2-N4-C5-C6 -65°; C7-C8-N9-H20 70° | 4.04

CC(=O)N[C@H]1C=C[C@H](N)C=C1:

- 1: C1-C2-N4-C5 174°; C2-N4-C5-C6 148°; C7-C8-N9-H20 173° | 0.00
- 2: C1-C2-N4-C5 -174°; C2-N4-C5-C6 87°; C7-C8-N9-H20 174° | 2.41
- 3: C1-C2-N4-C5 13°; C2-N4-C5-C6 90°; C7-C8-N9-H20 -71° | 3.07
- 4: C1-C2-N4-C5 -177°; C2-N4-C5-C6 -64°; C7-C8-N9-H20 -56° | 3.46
- 5: C1-C2-N4-C5 1°; C2-N4-C5-C6 -64°; C7-C8-N9-H20 -68° | 4.34

CC(=O)N[C@H]1C=C[C@H](OC(C)=O)C=C1:

- 1: C1-C2-N4-C5 174°; C2-N4-C5-C6 149°; C7-C8-O9-C10 80°; C8-O9-C10-C11 -180° | 0.00
- 2: C1-C2-N4-C5 -174°; C2-N4-C5-C6 83°; C7-C8-O9-C10 -65°; C8-O9-C10-C11 179° | 3.01
- 3: C1-C2-N4-C5 -13°; C2-N4-C5-C6 147°; C7-C8-O9-C10 80°; C8-O9-C10-C11 -180° | 3.25
- 4: C1-C2-N4-C5 -12°; C2-N4-C5-C6 144°; C7-C8-O9-C10 157°; C8-O9-C10-C11 -179° | 3.27
- 5: C1-C2-N4-C5 3°; C2-N4-C5-C6 -64°; C7-C8-O9-C10 80°; C8-O9-C10-C11 -180° | 4.44

CC(=O)N[C@H]1C=C[C@H](OC(F)(F)F)C=C1:

- 1: C1-C2-N4-C5 173°; C2-N4-C5-C6 148°; C7-C8-O9-C10 122°; C8-O9-C10-F11 -62° | 0.00
- 2: C1-C2-N4-C5 -178°; C2-N4-C5-C6 92°; C7-C8-O9-C10 -49°; C8-O9-C10-F11 -46° | 1.92
- 3: C1-C2-N4-C5 -177°; C2-N4-C5-C6 -64°; C7-C8-O9-C10 123°; C8-O9-C10-F11 179° | 2.16
- 4: C1-C2-N4-C5 -13°; C2-N4-C5-C6 145°; C7-C8-O9-C10 133°; C8-O9-C10-F11 177° | 3.25
- 5: C1-C2-N4-C5 -179°; C2-N4-C5-C6 -63°; C7-C8-O9-C10 -57°; C8-O9-C10-F11 -50° | 3.88